Isomers (calculated, gas phase, 298.15 K)

C7H9F3O2 (±0.9 kJ/mol):

isomer: relative enthalpy (kJ/mol)
- COC/C=C/C(=O)CC(F)(F)F: 0
- COC/C=C\C(=O)CC(F)(F)F: 4

C13H8F4O (±3 kJ/mol):

- Fc1ccc(-c2cccc(OC(F)(F)F)c2)cc1: 0
- Fc1ccc(-c2ccc(OC(F)(F)F)cc2)cc1: 1

C7H13NO2 (±0.8 kJ/mol):

- COC(=O)[C@@H]1CCC[C@H]1N: 0
- COC(=O)[C@@H]1CCC[C@@H]1N: 1

C10H10N2O4 (±3 kJ/mol):

- Nc1ccc(/C=N/OC(=O)CC(=O)O)cc1: 0
- COC(=O)/C=N/OC(=O)Cc1ccncc1: 106
- Cc1ccc(/C=N/OC(=O)C[N+](=O)[O-])cc1: 330
- O=C(CCc1ccccc1)O/N=C/[N+](=O)[O-]: 370

C8H11BrO2 (±0.9 kJ/mol):

- CC(=O)[C@@H]1CCC(=O)[C@@H](Br)C1: 0
- CC(=O)[C@@H]1CCC(=O)[C@H](Br)C1: 5

C4H6ClFO (±0.7 kJ/mol):

- FCO/C=C/CCl: 0
- FCO/C=C\CCl: 1